Enthalpies of isomers of C10H16F3NOS (calculated, isolated molecules, 298.15 K, from a machine-learned potential, ±1.1 kJ/mol)

| isomer | relative enthalpy (kJ/mol) |
| --- | --- |
| C[C@@]12NCCCC[C@@H]1CS[C@]2(O)C(F)(F)F | 12.6 |
| C[C@@]12NCCCC[C@H]1CS[C@]2(O)C(F)(F)F | 10.1 |
| C[C@@]12NCCCC[C@@H]1CS[C@@]2(O)C(F)(F)F | 3.6 |
| C[C@@]12NCCCC[C@H]1CS[C@@]2(O)C(F)(F)F | 0.0 |